**Geometry and vibrations (computed, isolated molecules, Å, at the energy minimum)**

C1=C[C@@H]([C@H]2CO2)OOC1, C6H8O3:

Frequencies (harmonic, cm-1): 66, 108, 165, 290, 314, 333, 474, 497, 516, 612, 700, 805, 845, 869, 890, 920, 942, 978, 1002, 1038, 1071, 1082, 1108, 1152, 1166, 1181, 1190, 1269, 1276, 1282, 1330, 1380, 1418, 1455, 1476, 1535, 1705, 3029, 3052, 3092, 3117, 3163, 3184, 3205, 3215
Zero-point energy: 355.9 kJ/mol
Entropy at 298.15 K (vibrations below 60 cm^-1 counted as 60): 367.2 J/(mol K)
Rotational constants (GHz): 3.809, 1.178, 1.008

17
C1=C[C@@H]([C@H]2CO2)OOC1 C6H8O3
H -0.824 2.375 1.962
C -0.794 0.716 -0.814
H 1.836 0.058 0.084
H -2.160 1.208 1.918
H -0.780 0.831 -1.888
H -1.730 2.559 -0.390
H 2.868 -2.172 -0.497
C 1.834 -1.980 -0.751
C -1.284 1.652 -0.005
H -0.731 -1.412 -0.742
C 1.239 -0.691 -0.422
C -0.253 -0.562 -0.247
O -0.638 -0.719 1.112
O 1.641 -0.981 -1.762
C -1.195 1.471 1.478
H 1.193 -2.847 -0.840
O -0.223 0.493 1.804

N#CNC(=O)NCCO, C4H7N3O2:

Frequencies (harmonic, cm-1): 33, 76, 113, 120, 178, 240, 346, 348, 414, 430, 494, 522, 563, 589, 703, 761, 805, 940, 988, 1098, 1112, 1142, 1172, 1258, 1296, 1330, 1385, 1406, 1430, 1477, 1484, 1510, 1589, 1781, 2297, 3003, 3060, 3092, 3124, 3629, 3643, 3723
Zero-point energy: 327.2 kJ/mol
Entropy at 298.15 K (vibrations below 60 cm^-1 counted as 60): 403.3 J/(mol K)
Rotational constants (GHz): 3.878, 0.894, 0.761

16
N#CNC(=O)NCCO C4H7N3O2
H 1.598 0.210 0.243
C 0.069 0.861 -1.096
O -2.152 -0.065 -1.580
H -2.185 -0.191 -0.623
N 2.973 -0.618 2.419
N 0.484 -0.619 2.267
H -0.365 -1.063 -1.944
C -0.797 -0.056 -1.953
H -0.510 1.747 -0.832
O -1.407 -0.172 1.114
C 1.812 -0.637 2.390
C -0.190 -0.163 1.120
H -0.767 0.309 -2.979
H -0.102 -0.964 3.008
H 0.937 1.179 -1.669
N 0.601 0.242 0.116

COC(=O)C[C@@](O)(OC)c1ccc([N+](=O)[O-])cc1, C11H13NO6:

Frequencies (harmonic, cm-1): 25, 38, 47, 58, 69, 96, 119, 150, 153, 174, 184, 205, 243, 279, 299, 316, 343, 371, 413, 420, 476, 486, 506, 538, 586, 634, 638, 663, 688, 714, 745, 774, 801, 860, 865, 881, 888, 933, 990, 995, 1007, 1036, 1040, 1076, 1107, 1123, 1133, 1180, 1185, 1189, 1194, 1216, 1221, 1236, 1252, 1282, 1320, 1344, 1385, 1391, 1433, 1457, 1469, 1479, 1484, 1498, 1499, 1507, 1523, 1532, 1585, 1650, 1656, 1766, 3033, 3072, 3076, 3112, 3149, 3156, 3157, 3189, 3197, 3223, 3235, 3237, 3648
Zero-point energy: 631.6 kJ/mol
Entropy at 298.15 K (vibrations below 60 cm^-1 counted as 60): 562.8 J/(mol K)
Rotational constants (GHz): 1.076, 0.176, 0.173

31
COC(=O)C[C@@](O)(OC)c1ccc([N+](=O)[O-])cc1 C11H13NO6
H 1.668 2.395 -1.209
C 0.283 -0.114 1.581
C 0.270 0.655 0.256
H -0.727 -0.122 1.991
C -0.674 -0.022 -0.724
H 1.273 0.980 -2.209
O -4.407 -1.542 -3.530
C 2.766 0.256 4.270
H 3.256 -0.581 4.753
H 2.186 0.832 4.986
H -2.237 1.420 -0.499
H -3.792 0.229 -2.057
O -2.894 -3.049 -3.891
C -0.275 -1.206 -1.345
N -3.298 -2.026 -3.358
H 0.602 -1.139 1.417
C -1.128 -1.870 -2.213
C -2.808 -0.155 -1.842
H 3.493 0.905 3.790
H 2.924 1.193 -1.588
C -1.940 0.499 -0.976
C -2.385 -1.329 -2.443
O 1.608 0.585 -0.192
C 1.871 1.338 -1.369
H 0.716 -1.596 -1.156
C 1.191 0.552 2.580
H -0.840 -2.783 -2.709
O -0.158 1.969 0.431
H 0.298 2.299 1.221
O 1.900 -0.326 3.284
O 1.258 1.750 2.751